Calculated enthalpies of isomers (gas phase, 298.15 K):

C12H19N7S (±4 kJ/mol):

isomer	enthalpy above the lowest of these (kJ/mol)
CCCN(c1cnn[nH]1)[C@]1(C)S[C@@H](C)Cc2nn[nH]c21	1.6
C[C@H](c1cc[nH]c1CN)[C@@H](/N=C/c1nnsn1)N(C)C	0.0

C20H24F2N2 (±1.4 kJ/mol):

isomer	enthalpy above the lowest of these (kJ/mol)
FC(F)c1ccccc1C#C[C@H]1CC[C@H]2[C@H](CN[C@@H]3CCN[C@@H]23)C1	14.4
FC(F)c1ccccc1C#C[C@H]1CC[C@@H]2[C@H](CN[C@H]3CCN[C@H]23)C1	57.6
FC(F)c1ccccc1C#C[C@H]1CC[C@H]2[C@@H](CN[C@@H]3CCN[C@H]23)C1	5.2
FC(F)c1ccccc1C#C[C@H]1CC[C@H]2[C@@H](CN[C@H]3CCN[C@H]23)C1	0.0

C17H29NO2S (±1.3 kJ/mol):

isomer	enthalpy above the lowest of these (kJ/mol)
C[C@]1(OC(=O)C2CCCCC2)CCC[C@H]2SC[C@H](N)[C@H]2C1	7.2
C[C@]1(OC(=O)C2CCCCC2)CCC[C@H]2SC[C@@H](N)[C@H]2C1	8.3
C[C@]1(OC(=O)C2CCCCC2)CCC[C@H]2SC[C@H](N)[C@@H]2C1	5.1
C[C@]1(OC(=O)C2CCCCC2)CCC[C@H]2SC[C@@H](N)[C@@H]2C1	0.0

C9H8N2O2 (±2 kJ/mol):

isomer	enthalpy above the lowest of these (kJ/mol)
COc1nc2ccc(C=O)cc2[nH]1	51.4
OCc1cc(-c2ccncc2)on1	218.7
OCc1cc(-c2ccncc2)no1	223.8
NC(=O)c1cc2ccc(N)cc2o1	4.0
C#Cc1nc(OC)cc(C(C)=O)n1	247.6
CC(=O)Oc1c(N)cccc1C#N	38.3
C#Cc1cc(CC)nc(C(=O)O)n1	177.6
NC(=O)c1ccc2cc(N)oc2c1	0.0

C16H24N2O (±1.2 kJ/mol):

isomer	enthalpy above the lowest of these (kJ/mol)
O[C@H]1CCC[C@@H](N[C@@H]2CCc3cnccc3C2)CC1	0.3
O[C@H]1CCC[C@@H](N[C@H]2CCc3cnccc3C2)CC1	3.5
O[C@H]1CCC[C@H](N[C@H]2CCc3cnccc3C2)CC1	0.0
O[C@H]1CCC[C@H](N[C@@H]2CCc3cnccc3C2)CC1	1.2

C4H8ClFS (±1.4 kJ/mol):

isomer	enthalpy above the lowest of these (kJ/mol)
CS[C@H](Cl)CCF	7.2
CS[C@H](F)CCCl	0.0
FCCSCCCl	16.8